Heats of reaction, computed (gas phase, 298.15 K, machine-learned potential, ±3 kJ/mol)

{"reaction": "CC(=O)OC1CCC=C1COCCl + Cl = COCC1=CCCC1OC(C)=O + ClCl", "heat_of_reaction_kj_per_mol": 138}
{"reaction": "COCC1CCC(Br)C1Br = COCC1C=CCC1 + BrBr", "heat_of_reaction_kj_per_mol": 125}
{"reaction": "COCC1CCC=C1c1ccc(N)cc1 + 2 O = COCC1CCC=C1c1ccc([N+](=O)[O-])cc1 + 3 [H][H]", "heat_of_reaction_kj_per_mol": 455}
{"reaction": "COc1ccc(C2CCC(Br)C2(Br)CF)cc1 = COc1ccc(C2CCC=C2CF)cc1 + BrBr", "heat_of_reaction_kj_per_mol": 111}
{"reaction": "CP(C)C1(Br)CCCC1 = CP(C)C1=CCCC1 + Br", "heat_of_reaction_kj_per_mol": 68}
{"reaction": "CP(C)C1CCCC1(Br)C(F)(F)F = CP(C)C1CCC=C1C(F)(F)F + Br", "heat_of_reaction_kj_per_mol": 54}
{"reaction": "CP(C)C1CCC(O)C1Cl = CP(C)C1CCC=C1Cl + O", "heat_of_reaction_kj_per_mol": 45}
{"reaction": "CP(C)C1CCCC1(Cl)[Si](C)(C)C = CP(C)C1CCC=C1[Si](C)(C)C + Cl", "heat_of_reaction_kj_per_mol": 43}
{"reaction": "CP(C)C1CCC=C1c1ccc(F)c(Cl)c1 + Cl = CP(C)C1CCC=C1c1ccc(F)cc1 + ClCl", "heat_of_reaction_kj_per_mol": 113}
{"reaction": "CP(C)C1CCC(Br)C1(Br)c1ccc(N)cc1 = CP(C)C1CCC=C1c1ccc(N)cc1 + BrBr", "heat_of_reaction_kj_per_mol": 94}
{"reaction": "CS(=O)(=O)C1=CCCC1(S)Cl + Cl = CS(=O)(=O)C1=CCCC1S + ClCl", "heat_of_reaction_kj_per_mol": 121}
{"reaction": "CS(=O)(=O)C1=CCC(Cl)C1c1ccncc1 + Cl = CS(=O)(=O)C1=CCCC1c1ccncc1 + ClCl", "heat_of_reaction_kj_per_mol": 120}